Computed reaction thermochemistry (gas phase, 298.15 K, machine-learned potential, ±3 kJ/mol):

reaction	reaction enthalpy (kJ/mol)	Gibbs energy of reaction (kJ/mol)
CN(C)C1COCO1 + chlorine, ClCl → CN(C)C1(Cl)COCO1 + hydrogen chloride, Cl	-145	-143
PCC1CO1 + chlorine, ClCl → PCC1OC1Cl + hydrogen chloride, Cl	-130	-127
CC(C)c1c[nH]c(N(C)C)n1 + methane, C → propane, CCC + Cc1c[nH]c(N(C)C)n1	18	10
CC(=O)CC(Br)C#N + methane, C → ethane, CC + N#CC(Br)CC=O	47	44
CCC1CCC1c1ccncc1 + chlorine, ClCl → CCC1CCC1c1ccncc1Cl + hydrogen chloride, Cl	-121	-118
NC(=O)N=CC=Cc1ccco1 + hydrogen, [H][H] → NC(=O)N=CCCc1ccco1	-89	-54